**Calculated electron affinities of radicals (gas phase, 298.15 K, from a machine-learned potential, ±0.02 eV)**

radical                   anion                      electron affinity (eV)
[CH2]C(=O)CC=CCCN         [CH2-]C(=O)CC=CCCN         2.176
CC(=O)[CH]C=CCCN          CC(=O)[CH-]C=CCCN          1.885
CC(=O)CC=CCC[NH]          CC(=O)CC=CCC[NH-]          1.212
[CH2]C(=O)CC=CCCc1ccccc1  [CH2-]C(=O)CC=CCCc1ccccc1  2.162
CC(=O)[CH]C=CCCc1ccccc1   CC(=O)[CH-]C=CCCc1ccccc1   1.840